## Computed conformers (gas phase, atoms numbered as in the SMILES, hydrogens last, from a machine-learned potential, ±0.4 kJ/mol)

### CC(=O)c1[nH]ccc1[C@H](CN)CO

| conformer | shape | ΔE (kJ/mol) |
| --- | --- | --- |
| 1 | C1-C2-C4-N5 -180°; C7-C8-C9-C10 42°; C8-C9-C10-N11 173°; C9-C10-N11-H23 171°; C8-C9-C12-O13 -59° | 0.00 |
| 2 | C1-C2-C4-N5 3°; C7-C8-C9-C10 104°; C8-C9-C10-N11 170°; C9-C10-N11-H23 171°; C8-C9-C12-O13 -170°; hydrogen bond O13-H···N11 1.95 Å | 0.78 |
| 3 | C1-C2-C4-N5 -179°; C7-C8-C9-C10 74°; C8-C9-C10-N11 62°; C9-C10-N11-H23 -67°; C8-C9-C12-O13 71° | 3.12 |
| 4 | C1-C2-C4-N5 179°; C7-C8-C9-C10 86°; C8-C9-C10-N11 -59°; C9-C10-N11-H23 54°; C8-C9-C12-O13 -60° | 3.88 |
| 5 | C1-C2-C4-N5 -9°; C7-C8-C9-C10 31°; C8-C9-C10-N11 61°; C9-C10-N11-H23 61°; C8-C9-C12-O13 -56°; hydrogen bond O13-H···O3 1.98 Å | 6.28 |

### CC(=O)c1[nH]cnc1F

| conformer | shape | ΔE (kJ/mol) |
| --- | --- | --- |
| 1 | C1-C2-C4-N5 -179° | 0.00 |
| 2 | C1-C2-C4-N5 0° | 26.46 |

### CC(=O)c1[nH]ncc1NN[C@H]([C@H](O)F)[N+](=O)[O-]

| conformer | shape | ΔE (kJ/mol) |
| --- | --- | --- |
| 1 | C1-C2-C4-N5 -1°; C7-C8-N9-N10 -31°; C8-N9-N10-C11 147°; N9-N10-C11-C12 -170°; N10-C11-C12-O13 58°; hydrogen bond N9-H···O3 2.18 Å | 0.00 |
| 2 | C1-C2-C4-N5 -180°; C7-C8-N9-N10 -18°; C8-N9-N10-C11 152°; N9-N10-C11-C12 -172°; N10-C11-C12-O13 60° | 2.50 |
| 3 | C1-C2-C4-N5 -4°; C7-C8-N9-N10 135°; C8-N9-N10-C11 149°; N9-N10-C11-C12 -168°; N10-C11-C12-O13 69°; hydrogen bond O13-H···O3 1.93 Å | 4.70 |
| 4 | C1-C2-C4-N5 179°; C7-C8-N9-N10 17°; C8-N9-N10-C11 -160°; N9-N10-C11-C12 51°; N10-C11-C12-O13 40°; hydrogen bond N9-H···O17 2.28 Å | 15.76 |
| 5 | C1-C2-C4-N5 1°; C7-C8-N9-N10 29°; C8-N9-N10-C11 -138°; N9-N10-C11-C12 -46°; N10-C11-C12-O13 79°; hydrogen bond N9-H···O3 2.18 Å | 24.50 |

### CC(=O)c1[nH]nnc1C

| conformer | shape | ΔE (kJ/mol) |
| --- | --- | --- |
| 1 | C1-C2-C4-N5 -180° | 0.00 |
| 2 | C1-C2-C4-N5 0° | 11.16 |

### CC(=O)c1c(Br)c([N+](=O)[O-])nc2nc(NC(=O)c3ncon3)oc12

| conformer | shape | ΔE (kJ/mol) |
| --- | --- | --- |
| 1 | C1-C2-C4-C5 136°; C5-C7-N8-O9 88°; N13-C14-N15-C16 -176°; C14-N15-C16-O17 -2°; N15-C16-C18-N19 -2° | 0.00 |
| 2 | C1-C2-C4-C5 -135°; C5-C7-N8-O9 92°; N13-C14-N15-C16 175°; C14-N15-C16-O17 1°; N15-C16-C18-N19 -179° | 2.51 |
| 3 | C1-C2-C4-C5 -84°; C5-C7-N8-O9 -94°; N13-C14-N15-C16 171°; C14-N15-C16-O17 0°; N15-C16-C18-N19 179° | 5.32 |

### CC(=O)c1c(Br)cc(N)cc1NS(=O)(=O)[C@]12CC[C@@H]1CCCN2

| conformer | shape | ΔE (kJ/mol) |
| --- | --- | --- |
| 1 | C1-C2-C4-C5 42°; C7-C8-N9-H28 23°; C10-C11-N12-S13 45°; C11-N12-S13-O14 -178°; N12-S13-C16-C17 -88°; S13 on C16 axial; C17 on C16 equatorial; C18 on C19 equatorial; hydrogen bond N12-H···O3 1.95 Å; hydrogen bond N23-H···O3 2.14 Å | 0.00 |
| 2 | C1-C2-C4-C5 41°; C7-C8-N9-H28 -160°; C10-C11-N12-S13 -80°; C11-N12-S13-O14 77°; N12-S13-C16-C17 -70°; S13 on C16 axial; C17 on C16 equatorial; C18 on C19 equatorial; hydrogen bond N12-H···O3 1.87 Å | 9.73 |
| 3 | C1-C2-C4-C5 -46°; C7-C8-N9-H28 -24°; C10-C11-N12-S13 55°; C11-N12-S13-O14 172°; N12-S13-C16-C17 -97°; hydrogen bond N12-H···O3 1.94 Å | 12.45 |
| 4 | C1-C2-C4-C5 -35°; C7-C8-N9-H28 -22°; C10-C11-N12-S13 -49°; C11-N12-S13-O14 175°; N12-S13-C16-C17 -78°; S13 on C16 axial; C17 on C16 equatorial; C18 on C19 equatorial; hydrogen bond N12-H···O3 1.81 Å | 14.99 |